**Computed bond dissociation enthalpy by substituent (isolated molecules, 298.15 K, machine-learned potential, ±2 kJ/mol)**

| substituent | molecule | product | bond dissociation enthalpy (kJ/mol) |
| --- | --- | --- | --- |
| chloro | O=C(O)N(Cl)Cc1ccccc1 | O=[C]O + Cl[N]Cc1ccccc1 | 344 |
| 4-fluorophenyl | O=C(O)N(Cc1ccccc1)c1ccc(F)cc1 | O=[C]O + Fc1ccc([N]Cc2ccccc2)cc1 | 363 |
| 2-oxopropyl | CC(=O)CN(Cc1ccccc1)C(=O)O | CC(=O)C[N]Cc1ccccc1 + O=[C]O | 412 |
| difluoromethyl | O=C(O)N(Cc1ccccc1)C(F)F | O=[C]O + FC(F)[N]Cc1ccccc1 | 414 |
| H | O=C(O)NCc1ccccc1 | O=[C]O + [NH]Cc1ccccc1 | 426 |
| trimethylsilyl | C[Si](C)(C)N(Cc1ccccc1)C(=O)O | C[Si](C)(C)[N]Cc1ccccc1 + O=[C]O | 447 |

| substituent | molecule | product | bond dissociation enthalpy (kJ/mol) |
| --- | --- | --- | --- |
| dihydroxyboryl | OB(O)c1cccnc1S | OB(O)c1cc[c]nc1S + [H] | 451 |
| H | Sc1ccccn1 | Sc1ccc[c]n1 + [H] | 451 |
| tert-butyl | CC(C)(C)c1cccnc1S | CC(C)(C)c1cc[c]nc1S + [H] | 452 |
| isopropyl | CC(C)c1cccnc1S | CC(C)c1cc[c]nc1S + [H] | 452 |
| cyclopropyl | Sc1ncccc1C1CC1 | Sc1n[c]ccc1C1CC1 + [H] | 452 |
| ethynyl | C#Cc1cccnc1S | C#Cc1cc[c]nc1S + [H] | 452 |
| nitro | O=[N+]([O-])c1cccnc1S | O=[N+]([O-])c1cc[c]nc1S + [H] | 452 |
| 4-nitrophenyl | O=[N+]([O-])c1ccc(-c2cccnc2S)cc1 | O=[N+]([O-])c1ccc(-c2cc[c]nc2S)cc1 + [H] | 453 |
| methyl | Cc1cccnc1S | Cc1cc[c]nc1S + [H] | 453 |
| difluoromethyl | FC(F)c1cccnc1S | FC(F)c1cc[c]nc1S + [H] | 453 |
| chloro | Sc1ncccc1Cl | Sc1n[c]ccc1Cl + [H] | 454 |
| acetamido | CC(=O)Nc1cccnc1S | CC(=O)Nc1cc[c]nc1S + [H] | 456 |